Calculated deprotonation enthalpies of C=CN(C)CCC(C)=O (isolated molecules, 298.15 K, machine-learned potential, ±0.02 eV):

ion formed: atom | deprotonation enthalpy (eV)
- C=CN(C)C[CH-]C(C)=O: C | 15.495
- C=CN(C)CCC([CH2-])=O: C | 15.669